**Bond dissociation enthalpies, calculated (isolated molecules, 298.15 K, ±0.6 kcal/mol)**

CC(C)CC(=O)C(=O)CCc1ccccc1

bond: radicals formed | bond dissociation enthalpy (kcal/mol)
C-H: CC(C)CC(=O)C(=O)CCc1cc[c]cc1 + [H] (hydrogen atom) | 112.9
C-H: CC(C)CC(=O)C(=O)CCc1c[c]ccc1 + [H] (hydrogen atom) | 112.6
C-H: CC(C)CC(=O)C(=O)CCc1[c]cccc1 + [H] (hydrogen atom) | 112.5
C-C: [CH2]CC(=O)C(=O)CC(C)C + [c]1ccccc1 (phenyl radical) | 103.4
C-H: [CH2]C(C)CC(=O)C(=O)CCc1ccccc1 + [H] (hydrogen atom) | 101.8
C-H: C[C](C)CC(=O)C(=O)CCc1ccccc1 + [H] (hydrogen atom) | 97.6
C-H: CC(C)CC(=O)C(=O)[CH]Cc1ccccc1 + [H] (hydrogen atom) | 90.9
C-H: CC(C)[CH]C(=O)C(=O)CCc1ccccc1 + [H] (hydrogen atom) | 90.5
C-C: [CH3] (methyl radical) + C[CH]CC(=O)C(=O)CCc1ccccc1 | 88.9
C-H: CC(C)CC(=O)C(=O)C[CH]c1ccccc1 + [H] (hydrogen atom) | 88.9
C-C: [CH2]C(C)C + O=[C]C(=O)CCc1ccccc1 | 85.2
C-C: CC(C)CC(=O)[C]=O + [CH2]Cc1ccccc1 | 85.2
C-C: C[CH]C (isopropyl radical) + [CH2]C(=O)C(=O)CCc1ccccc1 | 82.1
C-C: CC(C)C[C]=O + O=[C]CCc1ccccc1 | 74.2
C-C: [CH2]C(=O)C(=O)CC(C)C + [CH2]c1ccccc1 (benzyl radical) | 71.6

CNc1cccc(Cc2ccccc2)c1

C-H: CNc1cc[c]c(Cc2ccccc2)c1 + [H] (hydrogen atom) | 113.7
C-H: CNc1[c]ccc(Cc2ccccc2)c1 + [H] (hydrogen atom) | 113.3
C-H: CNc1[c]c(Cc2ccccc2)ccc1 + [H] (hydrogen atom) | 113.0
C-H: CNc1cccc(Cc2cc[c]cc2)c1 + [H] (hydrogen atom) | 112.8
C-H: CNc1cccc(Cc2[c]cccc2)c1 + [H] (hydrogen atom) | 112.5
C-H: CNc1cccc(Cc2c[c]ccc2)c1 + [H] (hydrogen atom) | 112.4
C-H: CNc1c[c]cc(Cc2ccccc2)c1 + [H] (hydrogen atom) | 112.3
C-N: C[NH] + [c]1cccc(Cc2ccccc2)c1 | 100.7
C-H: [CH2]Nc1cccc(Cc2ccccc2)c1 + [H] (hydrogen atom) | 91.5
C-C: [CH2]c1cccc(NC)c1 + [c]1ccccc1 (phenyl radical) | 90.7
C-C: CNc1c[c]ccc1 + [CH2]c1ccccc1 (benzyl radical) | 90.6
N-H: C[N]c1cccc(Cc2ccccc2)c1 + [H] (hydrogen atom) | 88.6
C-H: CNc1cccc([CH]c2ccccc2)c1 + [H] (hydrogen atom) | 83.3
C-N: [CH3] (methyl radical) + [NH]c1cccc(Cc2ccccc2)c1 | 72.0

COP(=O)(OC)OCCCCC(F)(F)F

C-F: COP(=O)(OC)OCCCC[C](F)F + [F] (fluorine atom) | 127.6
O-P: CO[P](=O)OC + [O]CCCCC(F)(F)F | 113.2
O-P: C[O] (methoxy radical) + CO[P](=O)OCCCCC(F)(F)F | 112.8
C-C: [CH2]CCCOP(=O)(OC)OC + F[C](F)F | 101.3
C-H: COP(=O)(OC)OCCC[CH]C(F)(F)F + [H] (hydrogen atom) | 101.1
C-H: COP(=O)(OC)OC[CH]CCC(F)(F)F + [H] (hydrogen atom) | 100.0
C-H: [CH2]OP(=O)(OC)OCCCCC(F)(F)F + [H] (hydrogen atom) | 99.9
C-H: COP(=O)(OC)OCC[CH]CC(F)(F)F + [H] (hydrogen atom) | 99.4
C-H: COP(=O)(OC)O[CH]CCCC(F)(F)F + [H] (hydrogen atom) | 99.0
C-C: [CH2]CCOP(=O)(OC)OC + [CH2]C(F)(F)F | 93.2
C-O: COP([O])(=O)OC + [CH2]CCCC(F)(F)F | 92.5
C-C: [CH2]COP(=O)(OC)OC + [CH2]CC(F)(F)F | 91.8
C-O: [CH3] (methyl radical) + COP([O])(=O)OCCCCC(F)(F)F | 91.4
C-C: [CH2]OP(=O)(OC)OC + [CH2]CCC(F)(F)F | 90.8